**Conformers, computed (isolated molecules, atoms numbered as in the SMILES, hydrogens last, from a machine-learned potential, ±0.1 kcal/mol)**

CN(C)c1cccc2cc(S(C)(=O)=O)[nH]c12

conformer: shape, ΔE (kcal/mol)
1: C1-N2-C4-C5 -16°; C9-C10-S11-C12 -88°, 0.00
2: C1-N2-C4-C5 112°; C9-C10-S11-C12 81°, 0.09
3: C1-N2-C4-C5 112°; C9-C10-S11-C12 83°, 0.10

CC(=O)/C=C/[C@@H](C=O)CCl

1: C1-C2-C4-C5 -2°; C4-C5-C6-C7 101°; C5-C6-C7-O8 117°; C5-C6-C9-Cl10 63°, 0.00
2: C1-C2-C4-C5 -174°; C4-C5-C6-C7 109°; C5-C6-C7-O8 120°; C5-C6-C9-Cl10 66°, 0.51
3: C1-C2-C4-C5 2°; C4-C5-C6-C7 106°; C5-C6-C7-O8 145°; C5-C6-C9-Cl10 -55°, 0.65
4: C1-C2-C4-C5 1°; C4-C5-C6-C7 137°; C5-C6-C7-O8 40°; C5-C6-C9-Cl10 180°, 0.86

CC(=O)/C=C\[C@@H](C=O)CCl

1: C1-C2-C4-C5 163°; C4-C5-C6-C7 83°; C5-C6-C7-O8 119°; C5-C6-C9-Cl10 62°, 0.00
2: C1-C2-C4-C5 -170°; C4-C5-C6-C7 155°; C5-C6-C7-O8 -11°; C5-C6-C9-Cl10 -62°, 0.35
3: C1-C2-C4-C5 171°; C4-C5-C6-C7 75°; C5-C6-C7-O8 151°; C5-C6-C9-Cl10 -56°, 0.71
4: C1-C2-C4-C5 -167°; C4-C5-C6-C7 148°; C5-C6-C7-O8 162°; C5-C6-C9-Cl10 -56°, 1.99
5: C1-C2-C4-C5 177°; C4-C5-C6-C7 -49°; C5-C6-C7-O8 167°; C5-C6-C9-Cl10 63°, 2.01